Conformers (calculated, isolated molecules, atoms numbered as in the SMILES, hydrogens last, ±0.1 kcal/mol):

Sc1cccc(OCBr)c1:

conformer,shape,ΔE (kcal/mol)
1,H11-S1-C2-C3 179°; C5-C6-O7-C8 -4°; C6-O7-C8-Br9 78°,0.00
2,H11-S1-C2-C3 -170°; C5-C6-O7-C8 -174°; C6-O7-C8-Br9 -78°,0.01
3,H11-S1-C2-C3 -3°; C5-C6-O7-C8 4°; C6-O7-C8-Br9 -78°,0.02
4,H11-S1-C2-C3 1°; C5-C6-O7-C8 175°; C6-O7-C8-Br9 78°,0.03
5,H11-S1-C2-C3 180°; C5-C6-O7-C8 1°; C6-O7-C8-Br9 178°,3.45

Sc1cccc(OCC2CC2)c1:

conformer,shape,ΔE (kcal/mol)
1,H13-S1-C2-C3 1°; C5-C6-O7-C8 -178°; C6-O7-C8-C9 179°; O7-C8-C9-C10 153°,0.00
2,H13-S1-C2-C3 -180°; C5-C6-O7-C8 -1°; C6-O7-C8-C9 -179°; O7-C8-C9-C10 -82°,0.04
3,H13-S1-C2-C3 4°; C5-C6-O7-C8 0°; C6-O7-C8-C9 -178°; O7-C8-C9-C10 83°,0.10
4,H13-S1-C2-C3 175°; C5-C6-O7-C8 180°; C6-O7-C8-C9 -179°; O7-C8-C9-C10 81°,0.21
5,H13-S1-C2-C3 179°; C5-C6-O7-C8 1°; C6-O7-C8-C9 178°; O7-C8-C9-C10 -36°,0.63

Sc1cccc(OCCc2ccccc2)c1:

conformer,shape,ΔE (kcal/mol)
1,H17-S1-C2-C3 -178°; C5-C6-O7-C8 0°; C6-O7-C8-C9 180°; O7-C8-C9-C10 -180°; C8-C9-C10-C11 91°,0.00
2,H17-S1-C2-C3 0°; C5-C6-O7-C8 -178°; C6-O7-C8-C9 178°; O7-C8-C9-C10 180°; C8-C9-C10-C11 -97°,0.03
3,H17-S1-C2-C3 177°; C5-C6-O7-C8 178°; C6-O7-C8-C9 -179°; O7-C8-C9-C10 180°; C8-C9-C10-C11 90°,0.12
4,H17-S1-C2-C3 3°; C5-C6-O7-C8 -180°; C6-O7-C8-C9 178°; O7-C8-C9-C10 -68°; C8-C9-C10-C11 84°,0.33
5,H17-S1-C2-C3 179°; C5-C6-O7-C8 -177°; C6-O7-C8-C9 176°; O7-C8-C9-C10 -67°; C8-C9-C10-C11 -93°,0.51